# Calculated tautomeric equilibria (gas phase, 298.15 K, ±0.4 kcal/mol)

tautomer A	tautomer B	ΔH (A to B) (kcal/mol)	ΔG (A to B) (kcal/mol)
CC(C)c1cc(S(C)(=O)=O)[nH]n1	CC(C)c1cc(S(C)(=O)=O)n[nH]1	0.3	0.4
CC(C)c1cc(=S)[nH][nH]1	CC(C)c1cc(S)[nH]n1	-10.6	-11.2
CC(C)C1=NNC(=S)C1	CC(C)c1cc(S)[nH]n1	-6.0	-6.1
CC(C)C1=NN=C(S)C1	CC(C)c1cc(S)[nH]n1	-15.7	-15.6
CC(C)c1cc(S)n[nH]1	CC(C)c1cc(S)[nH]n1	-0.1	0.1
CC(C)C1=NN=C(S)C1	CC(C)c1cc(S)n[nH]1	-15.6	-15.7
CC(C)c1cc(S)[nH]n1	CC(C)c1cc(S)n[nH]1	0.1	-0.1
CC(C)C1=NNC(=S)C1	CC(C)c1cc(S)n[nH]1	-5.9	-6.2
CC(C)c1cc(=S)[nH][nH]1	CC(C)c1cc(S)n[nH]1	-10.5	-11.3